Calculated enthalpies of homolysis of C#COc1cc(F)ns1 (isolated molecules, 298.15 K, machine-learned potential, ±2 kJ/mol):

bond: radicals formed; enthalpy of homolysis (kJ/mol)
C-O: C#C[O] + Fc1c[c]sn1; 267
C-O: [C]#C + [O]c1cc(F)ns1; 348
C-H: C#COc1[c]c(F)ns1 + hydrogen atom, [H]; 502
C-F: C#COc1c[c]ns1 + fluorine atom, [F]; 525
C-H: [C]#COc1cc(F)ns1 + hydrogen atom, [H]; 541